Computed bond strengths (isolated molecules, 298.15 K, ±0.4 kcal/mol):

**CCC(C)(C)SC**

bond  radicals formed         bond dissociation enthalpy (kcal/mol)
C-C   [CH3] + [CH2]C(C)(C)SC  87.9
C-C   [CH2]C + CS[C](C)C      81.2
C-C   CC[C](C)SC + [CH3]      82.2
C-S   CC[C](C)C + C[S]        70.7
C-S   CCC(C)(C)[S] + [CH3]    73.5
C-H   [CH2]CC(C)(C)SC + [H]   100.8
C-H   C[CH]C(C)(C)SC + [H]    98.0
C-H   [CH2]C(C)(CC)SC + [H]   101.1
C-H   [CH2]SC(C)(C)CC + [H]   93.3

**COC(C)(F)OC**

bond  radicals formed        bond dissociation enthalpy (kcal/mol)
C-O   [CH3] + COC(C)([O])F   88.5
C-O   C[O] + CO[C](C)F       95.3
C-C   CO[C](F)OC + [CH3]     94.1
C-F   CO[C](C)OC + [F]       122.6
C-H   [CH2]OC(C)(F)OC + [H]  97.4
C-H   [CH2]C(F)(OC)OC + [H]  104.7

**NC1C=C1**

bond  radicals formed    bond dissociation enthalpy (kcal/mol)
C-N   [NH2] + [CH]1C=C1  89.1
N-H   [NH]C1C=C1 + [H]   95.2
C-H   N[C]1C=C1 + [H]    97.2
C-H   NC1[C]=C1 + [H]    102.2

**NCCC(N)CC(=O)O**

bond  radicals formed            bond dissociation enthalpy (kcal/mol)
C-N   [NH2] + [CH2]CC(N)CC(=O)O  84.9
C-C   [CH2]N + [CH2]C(N)CC(=O)O  82.6
C-C   [CH2]CN + N[CH]CC(=O)O     82.8
C-N   NCC[CH]CC(=O)O + [NH2]     85.7
C-C   N[CH]CCN + [CH2]C(=O)O     80.5
C-C   [CH2]C(N)CCN + O=[C]O      94.1
C-O   NCCC(N)C[C]=O + [OH]       109.5
N-H   [NH]CCC(N)CC(=O)O + [H]    97.7
C-H   N[CH]CC(N)CC(=O)O + [H]    90.1
C-H   NC[CH]C(N)CC(=O)O + [H]    99.1
C-H   NCC[C](N)CC(=O)O + [H]     89.6
N-H   [NH]C(CCN)CC(=O)O + [H]    101.2
C-H   NCCC(N)[CH]C(=O)O + [H]    95.5
O-H   NCCC(N)CC([O])=O + [H]     108.6

**NCC(=O)C1CO1**

bond  radicals formed          bond dissociation enthalpy (kcal/mol)
C-N   [NH2] + [CH2]C(=O)C1CO1  79.6
C-C   [CH2]N + O=[C]C1CO1      79.0
C-C   NC[C]=O + [CH]1CO1       88.1
N-H   [NH]CC(=O)C1CO1 + [H]    100.3
C-H   N[CH]C(=O)C1CO1 + [H]    74.8
C-H   NCC(=O)[C]1CO1 + [H]     98.1
C-H   NCC(=O)C1[CH]O1 + [H]    103.9

**O=C=C(CF)C(F)(F)F**

bond  radicals formed             bond dissociation enthalpy (kcal/mol)
C-C   O=C=[C]C(F)(F)F + [CH2]F    98.4
C-F   [CH2]C(=C=O)C(F)(F)F + [F]  102.3
C-C   O=C=[C]CF + F[C](F)F        97.5
C-F   O=C=C(CF)[C](F)F + [F]      122.1
C-H   O=C=C([CH]F)C(F)(F)F + [H]  95.2

**CSCC(=O)CCCO**

bond  radicals formed          bond dissociation enthalpy (kcal/mol)
C-S   [CH3] + O=C(C[S])CCCO    75.5
C-S   C[S] + [CH2]C(=O)CCCO    69.4
C-C   [CH2]SC + O=[C]CCCO      77.9
C-C   CSC[C]=O + [CH2]CCO      87.0
C-C   [CH2]C(=O)CSC + [CH2]CO  86.0
C-C   [CH2]CC(=O)CSC + [CH2]O  88.4
C-O   [CH2]CCC(=O)CSC + [OH]   95.9
C-H   [CH2]SCC(=O)CCCO + [H]   95.5
C-H   CS[CH]C(=O)CCCO + [H]    84.6
C-H   CSCC(=O)[CH]CCO + [H]    93.1
C-H   CSCC(=O)C[CH]CO + [H]    99.7
C-H   CSCC(=O)CC[CH]O + [H]    93.6
O-H   CSCC(=O)CCC[O] + [H]     105.7

**COC(Cl)CP(C)C**

bond  radicals formed          bond dissociation enthalpy (kcal/mol)
C-O   [CH3] + CP(C)CC([O])Cl   85.6
C-O   C[O] + CP(C)C[CH]Cl      87.4
C-Cl  CO[CH]CP(C)C + [Cl]      84.0
C-C   CO[CH]Cl + [CH2]P(C)C    84.4
C-P   [CH2]C(Cl)OC + C[P]C     73.7
C-P   COC(Cl)C[P]C + [CH3]     75.1
C-H   [CH2]OC(Cl)CP(C)C + [H]  98.6
C-H   CO[C](Cl)CP(C)C + [H]    95.6
C-H   COC(Cl)[CH]P(C)C + [H]   96.1
C-H   [CH2]P(C)CC(Cl)OC + [H]  97.4